Calculated geometry (gas phase, Å, at the energy minimum)

44
C12H23N3O5S
N -0.88 0.18 1.41
H -0.08 2.06 1.96
C 0.56 0.02 -2.20
N 2.31 -3.09 0.15
H 0.69 -0.85 -2.85
C -1.50 3.29 -0.99
O -0.47 5.28 -0.25
H -0.65 3.17 -1.66
H -0.00 -4.30 0.75
H 0.95 2.13 -0.63
H -2.47 3.59 1.20
C 0.28 -3.48 1.41
O 0.38 2.56 1.27
H -0.13 -3.69 2.40
C 1.89 -1.76 -0.27
C 0.69 1.61 0.28
H 2.37 -1.55 -1.22
H 0.16 -2.52 -1.19
O -2.81 1.88 0.75
C -0.25 -0.44 -0.98
C 0.37 -1.75 -0.43
H 1.56 1.00 0.58
H 0.50 1.41 -3.69
C -0.49 0.66 0.08
H -1.24 -0.73 -1.34
O -1.99 4.43 1.12
S -2.00 1.67 -0.44
H -1.89 0.11 1.49
H 1.56 0.33 -1.88
H -2.36 3.58 -1.59
C -0.31 -2.18 0.87
N -0.05 1.17 -2.87
H 3.32 -3.15 0.14
H 0.81 -0.80 2.11
H 2.22 -0.99 0.44
C 1.80 -3.43 1.47
H -0.71 -1.31 2.81
H -1.38 -2.34 0.66
H -0.98 0.94 -3.18
C -0.23 -1.04 1.87
C -1.24 4.41 0.02
O -2.63 1.02 -1.55
H 2.19 -4.40 1.76
H 2.12 -2.70 2.23
SMILES: NC[C@H]1[C@H]2CNCC[C@H]2CN[C@]1(CO)S(=O)(=O)CC(=O)O

44
C12H23N3O5S
O 3.26 -1.07 0.84
H 0.62 -0.29 1.39
H 0.67 2.36 0.87
C -0.85 0.47 0.03
C 0.85 -3.00 1.06
H -1.23 2.21 1.29
H 1.70 -2.51 1.53
H -2.41 2.03 -2.63
H -1.33 -0.50 -0.08
C -0.43 -2.79 1.83
H -1.65 0.65 2.01
H 3.14 -0.26 1.38
H 3.26 -1.41 -1.16
C 1.37 1.56 0.64
C -1.66 1.22 1.08
O 1.73 -3.16 -1.36
H 3.26 0.30 -0.71
N -3.04 1.33 0.61
H -0.12 0.82 -3.31
N 1.09 -0.20 -1.99
H -4.16 2.28 -0.86
N 2.39 1.42 1.69
C 1.33 -0.62 -0.64
H 1.88 1.86 -0.28
H -2.05 -3.62 2.19
H -2.87 0.49 -1.91
H -2.67 3.15 -0.44
H -0.88 -0.58 -2.56
O -0.62 -2.45 -1.03
C 0.62 0.24 0.43
C -0.92 1.17 -1.33
H 1.94 1.36 2.59
H 1.84 0.37 -2.34
H 2.98 2.25 1.73
C -0.24 0.28 -2.37
C -3.11 2.15 -0.59
H -3.61 1.74 1.34
S 0.76 -2.40 -0.64
O -1.24 -3.85 1.72
C -2.37 1.44 -1.72
H 1.05 -4.06 0.93
O -0.70 -1.81 2.47
H -0.39 2.13 -1.27
C 2.86 -0.69 -0.45
SMILES: NC[C@H]1[C@H]2CNCC[C@@H]2CN[C@]1(CO)S(=O)(=O)CC(=O)O

36
C13H17NO4S
O 0.11 -0.89 -2.44
H -1.80 -2.14 -1.25
O 0.60 1.30 -1.81
H 0.25 4.45 3.45
H 1.81 -2.01 -2.05
H 1.55 0.29 -3.31
C 1.01 -1.49 -1.52
C -0.44 1.18 2.94
C 1.59 0.93 -0.86
C -1.11 -2.92 -0.93
H -1.56 -3.44 -0.09
C 0.26 -1.06 0.48
H -0.62 -3.38 -2.85
C 0.55 0.37 -2.85
C -0.80 2.47 0.91
N -0.79 -3.88 -1.99
C -0.04 3.55 2.93
H 1.53 1.64 -0.04
H -1.59 -4.48 -2.16
H 0.84 -3.07 -0.06
C -0.42 3.62 1.59
H -0.49 0.23 3.45
H -1.09 2.49 -0.13
C -0.05 2.33 3.60
O -2.00 -1.05 1.66
H 2.34 -0.84 0.06
H -0.42 4.57 1.08
C 1.41 -0.50 -0.41
H 2.58 1.01 -1.33
C 0.20 -2.29 -0.48
O -1.92 0.20 -0.49
S -1.29 -0.20 0.74
H -0.18 0.74 -3.57
H 0.23 2.29 4.64
C -0.80 1.26 1.59
H 0.56 -1.29 1.50
SMILES: NC[C@H]1[C@H]2OCOC[C@H]2[C@H]1S(=O)(=O)c1ccccc1

36
C13H17NO4S
O 3.67 0.77 0.52
C -2.57 -0.26 -0.95
C 0.37 -1.13 0.61
C 0.92 -0.25 -0.54
H -0.40 -4.16 -0.45
H 0.41 1.50 0.66
C -3.78 0.16 -0.42
S -0.06 0.19 -1.94
H -1.09 2.78 -1.35
O 0.56 1.34 -2.54
C -4.03 1.51 -0.21
O -0.28 -1.00 -2.71
H -4.54 -0.58 -0.17
C 1.26 -0.30 1.56
O 2.54 -0.91 1.65
H -3.27 3.51 -0.38
C 0.51 -2.63 0.54
H 2.62 2.07 -0.62
H 3.40 0.73 2.55
C 1.26 0.84 0.50
H 1.83 -0.68 -0.97
C 2.55 1.62 0.36
H 2.58 2.41 1.12
H 1.55 -2.88 0.30
N -0.46 -3.15 -0.42
H -0.25 -2.82 -1.35
C 3.57 0.04 1.71
H 0.88 -0.07 2.56
H -2.36 -1.30 -1.12
H 0.30 -3.05 1.52
H -4.98 1.83 0.20
H 4.49 -0.51 1.84
C -1.85 2.06 -1.07
C -1.61 0.70 -1.27
H -0.67 -0.86 0.80
C -3.07 2.46 -0.53
SMILES: NC[C@H]1[C@H]2OCOC[C@H]2[C@@H]1S(=O)(=O)c1ccccc1

36
C13H17NO4S
O -0.73 -2.72 1.84
H -0.25 -3.00 -2.34
C 0.30 0.02 1.99
H 1.11 -1.39 0.65
H 1.16 0.67 2.08
C -0.17 2.93 0.12
C -0.56 -1.96 3.04
O -1.68 0.64 -2.51
H -1.86 -1.17 1.14
C -0.18 2.16 -1.03
C 0.21 -0.79 0.71
C 1.54 3.52 -2.01
H -2.02 -1.90 -1.08
C -1.01 -1.94 -0.67
H 2.19 3.75 -2.84
H 0.73 4.62 1.10
H -0.62 0.59 2.17
O 0.46 -1.00 2.99
C 0.66 2.44 -2.11
H -0.93 -4.02 -1.08
H 2.24 5.13 -0.79
O -2.26 0.91 -0.10
H 0.59 -0.57 -1.49
H -0.85 2.70 0.93
C -0.96 -1.74 0.86
H 1.54 -4.02 -1.28
H 1.03 -3.62 0.21
H 0.60 1.84 -3.00
S -1.28 0.78 -1.14
C 0.71 4.01 0.21
C 1.56 4.29 -0.85
C -0.22 -0.59 -0.76
C -0.30 -3.14 -1.26
N 1.06 -3.30 -0.75
H -0.29 -2.66 3.82
H -1.52 -1.47 3.26
SMILES: NC[C@H]1[C@H]2OCOC[C@@H]2[C@@H]1S(=O)(=O)c1ccccc1

40
C13H18F2N4OS2
F 0.05 1.65 3.29
H -2.94 4.01 -2.15
H 1.25 -3.78 -2.40
H -1.12 -3.63 -1.97
F 1.60 0.14 3.40
C 1.36 -0.43 0.48
H 2.05 0.34 0.13
N -0.00 2.47 0.51
H 2.33 -2.34 0.45
C 1.00 1.03 2.55
S 1.81 -1.46 -2.07
O -2.01 5.50 -1.09
H -1.15 5.32 -0.70
H -1.29 -1.92 1.35
H 4.09 -0.85 0.90
C -0.57 -2.68 -1.98
C 0.78 -2.84 -2.67
H 3.46 -0.45 2.36
H -1.18 -1.94 -2.50
C -2.70 4.28 -1.12
N 3.51 -1.18 1.66
C -1.90 3.15 -0.53
N -2.47 1.94 -0.52
C 0.63 -0.97 -0.77
S -2.60 -0.58 -0.17
H -0.30 -0.45 1.89
C 2.19 -1.54 1.17
N -0.69 3.44 -0.09
C 0.34 0.28 1.40
C -1.77 0.96 0.03
H -3.64 4.35 -0.57
H 0.70 -2.78 -3.75
H 0.03 -0.17 -1.20
H 0.31 -2.97 -0.06
C -1.52 -1.95 0.29
H 1.74 1.77 2.24
H -2.20 -2.80 0.15
C -0.27 -2.19 -0.57
H 1.62 -1.96 2.01
C -0.52 1.25 0.63
SMILES: NC[C@H]1[C@H]2SCC[C@@H]2CSc2nc(CO)nnc2[C@@H]1C(F)F